## Calculated heats of reaction (gas phase, 298.15 K, ±3 kJ/mol)

reaction: type | heat of reaction (kJ/mol) | Gibbs energy of reaction (kJ/mol)
O=P(O)(O)C=CCCc1ccccc1 + hydrogen, [H][H] -> O=P(O)(O)CCCCc1ccccc1: hydrogenation of the C=C bond | -114 | -81
O=P(O)(O)C=CCCc1ccccc1 + chlorine, ClCl -> O=P(O)(O)C=CCC(Cl)c1ccccc1 + hydrogen chloride, Cl: chlorination of a saturated carbon | -109 | -110
O=P(O)(O)C=CCCc1ccccc1 + hydrogen bromide, Br -> O=P(O)(O)C(Br)CCCc1ccccc1: addition of hydrogen bromide to the C=C bond | -46 | -3
O=P(O)(O)C=CCCc1ccccc1 + bromine, BrBr -> O=P(O)(O)C(Br)C(Br)CCc1ccccc1: addition of bromine to the C=C bond | -88 | -40
O=P(O)(O)C=CCCc1ccccc1 + nitric acid, O[N+](=O)[O-] -> O=[N+]([O-])c1ccc(CCC=CP(=O)(O)O)cc1 + water, O: nitration of the aromatic ring with nitric acid | -119 | -116
O=P(O)(O)C=CCCc1ccccc1 + methane, C -> CCC=CP(=O)(O)O + toluene, Cc1ccccc1: exchange of groups with methane | 23 | 5
O=P(O)(O)C=CCCc1ccccc1 + nitric acid, O[N+](=O)[O-] -> O=[N+]([O-])c1cccc(CCC=CP(=O)(O)O)c1 + water, O: nitration of the aromatic ring with nitric acid | -131 | -124
O=P(O)(O)C=CCCc1ccccc1 + chlorine, ClCl -> O=P(O)(O)C=CCCc1cccc(Cl)c1 + hydrogen chloride, Cl: chlorination of the aromatic ring | -121 | -119
CC(CCl)c1ncns1 + chlorine, ClCl -> CC(Cl)(CCl)c1ncns1 + hydrogen chloride, Cl: chlorination of a saturated carbon | -121 | -116
CC(CCl)c1ncns1 + water, O -> CC(CO)c1ncns1 + hydrogen chloride, Cl: exchange of chlorine for hydroxyl | 15 | 20
CC(CCl)c1ncns1 + chlorine, ClCl -> CC(c1ncns1)C(Cl)Cl + hydrogen chloride, Cl: chlorination of a saturated carbon | -112 | -108
CC(CCl)c1ncns1 -> C=C(C)c1ncns1 + hydrogen chloride, Cl: loss of hydrogen chloride | 46 | 2
CC(CCl)c1ncns1 + nitric acid, O[N+](=O)[O-] -> CC(CCl)c1nc([N+](=O)[O-])ns1 + water, O: nitration of the aromatic ring with nitric acid | -90 | -84
CC(CCl)c1ncns1 + methane, C -> chloroethane, CCCl + CCc1ncns1: exchange of groups with methane | 15 | 5
CC(CCl)c1ncns1 + chlorine, ClCl -> CC(CCl)c1nc(Cl)ns1 + hydrogen chloride, Cl: chlorination of the aromatic ring | -115 | -112
C#CC1COC(=O)C1C(F)(F)F + hydrogen, [H][H] -> C=CC1COC(=O)C1C(F)(F)F: hydrogenation of the C#C bond to C=C | -177 | -140
C#CC1COC(=O)C1C(F)(F)F + chlorine, ClCl -> C#CC1(Cl)COC(=O)C1C(F)(F)F + hydrogen chloride, Cl: chlorination of a saturated carbon | -98 | -93
C#CC1COC(=O)C1C(F)(F)F + chlorine, ClCl -> C#CC1C(Cl)OC(=O)C1C(F)(F)F + hydrogen chloride, Cl: chlorination of a saturated carbon | -117 | -114
C#CC1COC(=O)C1C(F)(F)F + methane, C -> C#CC1COC(=O)C1C + fluoroform, FC(F)F: exchange of groups with methane | 9 | 1
C#CC1COC(=O)C1C(F)(F)F + methane, C -> acetylene, C#C + CC1COC(=O)C1C(F)(F)F: exchange of groups with methane | 16 | 16
C=COC(F)(F)F + bromine, BrBr -> FC(F)(F)OC(Br)CBr: addition of bromine to the C=C bond | -106 | -57
C=COC(F)(F)F + hydrogen bromide, Br -> FC(F)(F)OCCBr: addition of hydrogen bromide to the C=C bond | -66 | -22
C=COC(F)(F)F + hydrogen bromide, Br -> CC(Br)OC(F)(F)F: addition of hydrogen bromide to the C=C bond | -73 | -26
C=COC(F)(F)F + water, O -> OCCOC(F)(F)F: addition of water to the C=C bond | -41 | 7
C=COC(F)(F)F + water, O -> CC(O)OC(F)(F)F: addition of water to the C=C bond | -81 | -32
C=COC(F)(F)F + hydrogen chloride, Cl -> CC(Cl)OC(F)(F)F: addition of hydrogen chloride to the C=C bond | -69 | -22
C=COC(F)(F)F + 1,3-butadiene, C=CC=C -> FC(F)(F)OC1CC=CCC1: Diels-Alder reaction with 1,3-butadiene | -178 | -115
C=COC(F)(F)F + hydrogen, [H][H] -> CCOC(F)(F)F: hydrogenation of the C=C bond | -133 | -97
C=Cc1nnsn1 + bromine, BrBr -> BrCC(Br)c1nnsn1: addition of bromine to the C=C bond | -101 | -55
C=Cc1nnsn1 + hydrogen, [H][H] -> CCc1nnsn1: hydrogenation of the C=C bond | -122 | -88
C=Cc1nnsn1 + hydrogen chloride, Cl -> CC(Cl)c1nnsn1: addition of hydrogen chloride to the C=C bond | -51 | -7
C=Cc1nnsn1 + water, O -> CC(O)c1nnsn1: addition of water to the C=C bond | -38 | 8
C=Cc1nnsn1 + hydrogen chloride, Cl -> ClCCc1nnsn1: addition of hydrogen chloride to the C=C bond | -53 | -9
C=Cc1nnsn1 + hydrogen bromide, Br -> BrCCc1nnsn1: addition of hydrogen bromide to the C=C bond | -62 | -18
C=Cc1nnsn1 + hydrogen bromide, Br -> CC(Br)c1nnsn1: addition of hydrogen bromide to the C=C bond | -61 | -17